Calculated positions (nm) and forces (kJ/mol/nm, ±9), distorted molecules. Atoms in the order of the SMILES, hydrogens last

C=C[C@H](C[C@@H](C=C)S(C)(=O)=O)[S@](C)=O

Energy above the relaxed shape: 798.9 kJ/mol

atom,x (nm),y (nm),z (nm),Fx (kJ/mol/nm),Fy (kJ/mol/nm),Fz (kJ/mol/nm)
C1,-0.2751,0.1999,0.1397,2592,5008,1891
C2,-0.1402,0.2175,0.1076,-6436,-1728,592
C3,-0.0867,0.1181,0.0238,2727,-2992,-3338
C4,0.0336,0.0536,0.0895,3666,2593,-3087
C5,0.0896,-0.0733,0.0124,3424,5110,3290
C6,0.2307,-0.0870,0.0626,3926,-2973,-721
C7,0.3355,-0.1124,-0.0325,1349,1301,4830
S8,0.0050,-0.1960,0.0651,-8847,-8942,4100
C9,0.0609,-0.3472,-0.0303,-1053,1606,-503
O10,0.0137,-0.2375,0.2177,733,2135,-4999
O11,-0.1458,-0.1798,0.0227,4622,151,838
S12,-0.0234,0.2051,-0.1385,586,-1861,-1331
C13,-0.1882,0.1968,-0.2199,8243,25295,3983
O14,0.0736,0.1143,-0.2249,-1953,1390,2028
H15,-0.3284,0.2826,0.2047,1067,-1926,-1132
H16,-0.3336,0.1290,0.0955,-1246,-1836,-975
H17,-0.0829,0.2893,0.1514,1510,1852,952
H18,-0.1399,0.0237,-0.0157,-441,1894,867
H19,0.1335,0.1314,0.0914,-2707,-1883,160
H20,0.0055,0.0311,0.1847,-347,-788,2775
H21,0.0874,-0.0552,-0.0874,-314,211,-3029
H22,0.2481,-0.1223,0.1771,-528,1299,-2746
H23,0.3286,-0.0917,-0.1358,-475,48,-950
H24,0.4568,-0.1174,0.0071,-3716,-129,-970
H25,0.0657,-0.3213,-0.1399,-485,-482,1153
H26,0.0038,-0.4339,0.0030,-804,582,-448
H27,0.1550,-0.3734,0.0027,2329,-9,611
H28,-0.2193,0.1235,-0.2275,-8782,-21153,-2518
H29,-0.2581,0.2729,-0.1435,1764,-2340,-1947
H30,-0.1732,0.2663,-0.3081,-403,-1430,624

OB(O)CCC[SiH3]

Energy above the relaxed shape: 71.0 kJ/mol

atom,x (nm),y (nm),z (nm),Fx (kJ/mol/nm),Fy (kJ/mol/nm),Fz (kJ/mol/nm)
O1,-0.0068,-0.2369,-0.0664,280,112,-85
B2,0.0058,-0.2042,0.0686,1628,2996,-2857
O3,-0.0444,-0.2812,0.1594,-1440,-2560,1690
C4,0.0850,-0.0689,0.1125,-718,-2152,862
C5,0.0861,0.0422,0.0142,-2019,1083,155
C6,-0.0617,0.0947,-0.0126,1301,1563,3414
Si7,-0.0630,0.2303,-0.1337,-1545,2008,-166
H8,0.0382,-0.1798,-0.1319,-454,-461,992
H9,-0.0830,-0.3640,0.1251,276,686,235
H10,0.0447,-0.0418,0.2133,457,149,-784
H11,0.1865,-0.1058,0.1265,312,64,328
H12,0.1134,0.0129,-0.0845,1090,-447,-595
H13,0.1528,0.1217,0.0529,-481,-88,-622
H14,-0.1318,0.0239,-0.0459,-531,-1467,-444
H15,-0.1039,0.1293,0.0913,604,-326,-1824
H16,0.0229,0.3495,-0.0944,-302,-635,-186
H17,-0.0308,0.1861,-0.2683,437,-261,-351
H18,-0.2099,0.2808,-0.1512,1104,-264,239